## Conformers (computed, gas phase, atoms numbered as in the SMILES, hydrogens last, ±0.1 kcal/mol)

### c1csc(/N=N/[C@H]2NCCCO2)c1

conformer	shape	energy above the lowest (kcal/mol)
1	S3-C4-N5-N6 -179°; N5-N6-C7-N8 53°; N6 on C7 equatorial	0.00
2	S3-C4-N5-N6 179°; N5-N6-C7-N8 120°	1.65
3	S3-C4-N5-N6 180°; N5-N6-C7-N8 -138°; N6 on C7 equatorial	1.82
4	S3-C4-N5-N6 179°; N5-N6-C7-N8 114°	2.02

### CC(=O)Cc1cccc(C(F)(F)F)c1

conformer	shape	energy above the lowest (kcal/mol)
1	C1-C2-C4-C5 -79°; C2-C4-C5-C6 -67°; C8-C9-C10-F11 -98°	0.00
2	C1-C2-C4-C5 -66°; C2-C4-C5-C6 -66°; C8-C9-C10-F11 -29°	0.19
3	C1-C2-C4-C5 80°; C2-C4-C5-C6 -117°; C8-C9-C10-F11 -29°	0.38
4	C1-C2-C4-C5 172°; C2-C4-C5-C6 -100°; C8-C9-C10-F11 -38°	0.91

### CS(=O)(=O)c1ccc2ccc(O)nc2c1

conformer	shape	energy above the lowest (kcal/mol)
1	C1-S2-C5-C6 -87°; C10-C11-O12-H23 -179°	0.00
2	C1-S2-C5-C6 -88°; C10-C11-O12-H23 0°	5.60